## Calculated isomers (gas phase, 298.15 K)

### C10H16FNO2 (±0.01 eV)

| isomer | relative enthalpy (eV) |
| --- | --- |
| CC(=O)[C@H]1C[C@H](/C=N/O)CCC[C@H]1F | 0.052 |
| CC(=O)[C@H]1C[C@H](/C=N/O)CCC[C@@H]1F | 0.000 |
| CC(=O)[C@H]1C[C@H](/C=N\O)CCC[C@H]1F | 0.114 |
| CC(=O)[C@H]1C[C@H](/C=N\O)CCC[C@@H]1F | 0.010 |

### C6H12O2 (±0.016 eV)

| isomer | relative enthalpy (eV) |
| --- | --- |
| COC(=O)C(C)(C)C | 0.000 |
| C=C(C)COCOC | 1.802 |
| CC(=O)[C@H](O)C(C)C | 0.280 |
| C=CC[C@H](O)CCO | 1.253 |
| OCCCC[C@H]1CO1 | 1.771 |
| CO/C=C(\C)COC | 2.013 |
| OCC[C@H]1C[C@@H]1CO | 1.511 |
| CC[C@H](CC=O)OC | 1.180 |
| COC1CCOCC1 | 1.227 |
| CC(=O)[C@H](C)CCO | 0.460 |
| CC/C=C/COOC | 4.020 |
| CC(C)C(=O)CCO | 0.451 |

### C5H9NO2 (±0.008 eV)

| isomer | relative enthalpy (eV) |
| --- | --- |
| O=C[C@H]1N[C@H]1CCO | 0.115 |
| O=C[C@H]1N[C@@H]1CCO | 0.000 |

### C6H10O2 (±0.016 eV)

| isomer | relative enthalpy (eV) |
| --- | --- |
| C=COC/C=C/CO | 1.616 |
| CC(=O)C[C@H]1CCO1 | 0.900 |
| CC(=O)[C@H]1CCOC1 | 0.248 |
| C#CC[C@](C)(O)OC | 1.660 |
| C/C=C/OC[C@H]1CO1 | 2.054 |
| CC(C)[C@H]1COC1=O | 0.000 |
| C=CCOC/C=C\O | 1.529 |
| C=C(C)[C@H]1O[C@@H]1CO | 1.519 |
| C/C(=C/C=O)CCO | 0.576 |
| C=CCC(O)(O)C=C | 0.778 |
| CC(CC=O)CC=O | 0.268 |
| CCCC(=C=O)OC | 1.597 |

### C7H12FN (±0.008 eV)

| isomer | relative enthalpy (eV) |
| --- | --- |
| CN(C)/C=C/C=C/CF | 0.000 |
| CN(C)/C=C\C=C\CF | 0.207 |
| CN(C)/C=C\C=C/CF | 0.288 |
| CN(C)/C=C/C=C\CF | 0.066 |

### C6H12N2OS (±0.02 eV)

| isomer | relative enthalpy (eV) |
| --- | --- |
| NC(=O)[C@H]1CCC[C@@H](S)N1 | 0.000 |
| NC(=O)C1CCN(S)CC1 | 0.519 |
| O=C(NCS)NCC1CC1 | 0.972 |

### C13H15NS (±0.011 eV)

| isomer | relative enthalpy (eV) |
| --- | --- |
| CS[C@H]1CC[C@H](c2ccc(C#N)cc2)C1 | 0.000 |
| CS[C@H]1CC[C@@H](c2ccc(C#N)cc2)C1 | 0.001 |

### C8H9BN2O4 (±0.011 eV)

| isomer | relative enthalpy (eV) |
| --- | --- |
| O=C(Cc1ccncc1)O/N=C\B(O)O | 0.035 |
| O=C(Cc1ccncc1)O/N=C/B(O)O | 0.000 |